Tautomeric equilibria, calculated (isolated molecules, 298.15 K, ±1.4 to 3 kJ/mol)

tautomer A: tautomer B; ΔH (A to B) (kJ/mol); ΔG (A to B) (kJ/mol)
CC(=O)Nc1cccc2scnc12: CC(O)=Nc1cccc2scnc12; 49; 53
CC(=O)Nc1cccc2scnc12: C=C(O)Nc1cccc2scnc12; 105; 108
CCc1cccnc1S: CCc1ccc[nH]c1=S; 2; 5
C#CC1CC(=O)N(C=O)C1: C#CC1C=C(O)N(C=O)C1; 100; 97
O=[N+]([O-])CCC(Cl)OC(F)(F)F: [O-][N+](O)=CCC(Cl)OC(F)(F)F; 45; 44
O=C(O)CCCCCC(F)(F)F: OC(O)=CCCCCC(F)(F)F; 108; 106
COC(=O)c1ccc(C(C)C)nc1: COC(O)=c1ccc(=C(C)C)nc1; 181; 176
COC(=O)c1ccc(C(C)C)nc1: COC(=O)C1C=CC(=C(C)C)N=C1; 121; 118
COC(=O)c1ccc(C(C)C)nc1: COC(=O)C1=CNC(=C(C)C)C=C1; 78; 75
O=CCNCC=O: O=CCNC=CO; 22; 21
O=CCNCC=O: OC=CNC=CO; 41; 41
O=C(NCCl)c1cccc(Cc2ccccc2)c1: OC(=NCCl)c1cccc(Cc2ccccc2)c1; 57; 60
COC(=O)C1CCN(C(C)=O)C1: C=C(O)N1CCC(C(=O)OC)C1; 103; 104
COC(=O)C1CCN(C(C)=O)C1: COC(O)=C1CCN(C(C)=O)C1; 118; 113
COC(=O)C1CCN(C(C)=O)C1: C=C(O)N1CCC(=C(O)OC)C1; 216; 215
C[Si](C)(C)NC(=O)O: C[Si](C)(C)N=C(O)O; 86; 85